Enthalpies of isomers (computed, isolated molecules, 298.15 K)

C16H25NS (±1.2 kJ/mol)

isomer	ΔH relative to the lowest isomer listed (kJ/mol)
Cc1cccc(S[C@H]2CCCN[C@@H]2C(C)(C)C)c1	7
Cc1cccc(S[C@H]2CCCN[C@H]2C(C)(C)C)c1	0

C10H10ClN3O3S (±3 kJ/mol)

isomer	ΔH relative to the lowest isomer listed (kJ/mol)
C#C[C@]1(CO)c2nnnc(Cl)c2C[C@H]1S(C)(=O)=O	361
CC(C)c1ccc(S(=O)(=O)c2cnno2)c(Cl)n1	242
CCOc1ncc(Cl)c2cc(S(N)(=O)=O)ncc12	0

C8H10N2O (±0.9 kJ/mol)

isomer	ΔH relative to the lowest isomer listed (kJ/mol)
C=C(C)[C@H]1NC(=O)[C@@H]1CC#N	1
C=C(C)[C@H]1NC(=O)[C@H]1CC#N	0

C6H7F3 (±0.8 kJ/mol)

isomer	ΔH relative to the lowest isomer listed (kJ/mol)
C=C(/C=C\C(F)F)CF	12
C=C(/C=C/C(F)F)CF	0

C11H12F3N3O2S2 (±1.3 kJ/mol)

isomer	ΔH relative to the lowest isomer listed (kJ/mol)
O=S(=O)(N[C@H]1CCc2cncnc21)[C@]1(C(F)(F)F)CCS1	3
O=S(=O)(N[C@H]1CCc2cncnc21)[C@@]1(C(F)(F)F)CCS1	0

C16H24N2O2S (±4 kJ/mol)

isomer	ΔH relative to the lowest isomer listed (kJ/mol)
C#C[C@H]1[C@H](N(C)C)[C@@H](OC)S[C@@H]1N(C)c1coc(CC)c1	428
COc1c(CO)cccc1/N=N/[C@H]1CCCCC[C@H](S)C1	265
C=C[C@H]1CCC[C@H](C(=O)[C@@H]2C[C@H](OCC)C[C@]2(S)C#N)N1	201
O=S(=O)(Nc1cccnc1)C1C[C@H]2CCCCCC[C@@H]2C1	87
O=S(=O)(N[C@H]1CNCC[C@H]2CCCC[C@@H]21)c1ccccc1	84
CCO[C@]1(C)CCNC[C@H](NC(=O)c2ccccc2S)C1	74
CC(=O)Nc1ccc(SC[C@H]2CCCCC[C@H]2CO)cn1	32
Nc1ccc(S(=O)(=O)N[C@H]2CCC[C@H]3CCCC[C@@H]32)cc1	0

C12H13NO2 (±3 kJ/mol)

isomer	ΔH relative to the lowest isomer listed (kJ/mol)
O=[N+]([O-])C/C=C/c1cccc(C2CC2)c1	402
CC(=O)NC/C=C/c1cccc(C=O)c1	44
CC(=O)/C=C/c1cccc(NC(C)=O)c1	12
CC(=O)Cc1cccc(/C=C/C(N)=O)c1	2
CC(=O)c1cccc(/C=C\CC(N)=O)c1	2
CC(=O)C/C=C\c1cccc(C(N)=O)c1	0

C10H9FN4O3S2 (±1.3 kJ/mol)

isomer	ΔH relative to the lowest isomer listed (kJ/mol)
CO/C(=N\c1nncs1)c1nc(S(C)(=O)=O)ccc1F	35
CO/C(=N/c1nncs1)c1nc(S(C)(=O)=O)ccc1F	0